Calculated conformers of CC(=O)c1ccc2cc(N)oc2c1 (gas phase, atoms numbered as in the SMILES, hydrogens last, ±0.1 kcal/mol)

conformer: shape, ΔE (kcal/mol)
1: C1-C2-C4-C5 -2°; C8-C9-N10-H20 -155°, 0.00
2: C1-C2-C4-C5 180°; C8-C9-N10-H20 23°, 0.30